Computed binding of pairs of molecules (gas phase, best geometry found, against the relaxed molecules far apart, ±0.004 eV)

pair,energy gained on contact (eV)
CON1CC1 with CC,0.090
NCC[SiH2]N with c1ccoc1,0.101
C=CCC=N with CS,0.139
C=CCCCl with c1ccsc1,0.182
CC[C@@H]1CN1 with CS,0.218
CS with CC(=O)O,0.286
C=NCC(C)=O with CC#N,0.287
CC#CC(C)=N with c1cc[nH]c1,0.350
NS(=O)(=O)CF with Oc1ccccc1,0.378
[Br-] with c1ccc2ccccc2c1,0.443
C[SiH2]S(C)(=O)=O with OC=O,0.514
NC(N)=[NH2+] with C[N+](=O)[O-],0.878

20
CON1CC1 and CC, energy gained on contact 0.090 eV
C -0.50 -2.26 0.42
O 0.11 -1.70 1.57
N 0.14 -0.28 1.37
C 1.50 0.11 0.93
C 1.09 0.26 2.34
H 0.10 -2.07 -0.47
H -0.56 -3.33 0.60
H -1.50 -1.85 0.27
H 2.15 -0.72 0.69
H 1.53 0.96 0.27
H 0.83 1.23 2.74
H 1.48 -0.46 3.05
C -0.64 0.68 -2.18
C -0.95 1.86 -1.26
H -1.39 -0.11 -2.07
H -0.63 0.98 -3.23
H 0.33 0.24 -1.94
H -0.20 2.64 -1.36
H -0.97 1.54 -0.22
H -1.92 2.29 -1.50

24
NCC[SiH2]N and c1ccoc1, energy gained on contact 0.101 eV
N 2.04 -1.10 -1.77
C 2.03 -0.22 -0.60
C 1.10 -0.78 0.47
Si 1.00 0.24 2.03
N -0.41 -0.22 2.90
H 1.10 -1.16 -2.14
H 2.62 -0.72 -2.50
H 3.05 -0.17 -0.22
H 1.73 0.80 -0.84
H 1.40 -1.80 0.72
H 0.09 -0.85 0.06
H 2.15 0.01 2.93
H 1.04 1.67 1.64
H -1.31 -0.18 2.45
H -0.48 -0.03 3.88
C -1.41 1.24 -1.52
C -1.97 -0.03 -1.88
C -2.49 -0.54 -0.74
O -2.30 0.31 0.31
C -1.64 1.39 -0.19
H -0.91 1.94 -2.16
H -1.99 -0.49 -2.85
H -3.01 -1.45 -0.50
H -1.40 2.16 0.51

18
C=CCC=N and CS, energy gained on contact 0.139 eV
C 0.33 -1.24 2.19
C 1.35 -0.77 1.48
C 1.53 -1.02 0.01
C 1.63 0.27 -0.76
N 0.88 0.65 -1.71
H -0.43 -1.86 1.74
H 0.24 -1.04 3.25
H 2.10 -0.15 1.96
H 0.71 -1.62 -0.38
H 2.46 -1.58 -0.15
H 2.43 0.95 -0.46
H 0.17 -0.05 -1.89
C -2.39 1.57 -1.23
S -2.33 -0.03 -0.37
H -2.79 2.34 -0.58
H -3.06 1.44 -2.07
H -1.40 1.84 -1.59
H -1.43 0.31 0.55